**Bonds broken and formed, calculated (isolated molecules, 298.15 K, bond dissociation enthalpies in kcal/mol, ±0.5 kcal/mol)**

O=Cc1ccc(C(F)(F)F)[nH]1 + BrBr (bromine) -> O=CBr + FC(F)(F)c1ccc(Br)[nH]1; broken C-C in O=Cc1ccc(C(F)(F)F)[nH]1 108.9, Br-Br in BrBr (bromine) 46.0; formed C-Br in O=CBr 67.7, C-Br in FC(F)(F)c1ccc(Br)[nH]1 86.2; ΔH 154.9 - 153.9 = 1.0 kcal/mol

Cc1ccc2cc(C(N)=O)oc2c1 + OO (hydrogen peroxide) -> NC(=O)O + Cc1ccc2cc(O)oc2c1; broken C-C in Cc1ccc2cc(C(N)=O)oc2c1 109.6, O-O in OO (hydrogen peroxide) 50.1; formed C-O in NC(=O)O 109.2, C-O in Cc1ccc2cc(O)oc2c1 119.2; ΔH 159.7 - 228.4 = -68.7 kcal/mol

CC(C)(C)c1ccncn1 + BrBr (bromine) -> Br (hydrogen bromide) + CC(C)(C)c1ccnc(Br)n1; broken H-C in CC(C)(C)c1ccncn1 107.4, Br-Br in BrBr (bromine) 46.0; formed H-Br in Br (hydrogen bromide) 87.2, C-Br in CC(C)(C)c1ccnc(Br)n1 77.8; ΔH 153.4 - 165.0 = -11.6 kcal/mol

CS(=O)(=O)c1coc(F)n1 + S (hydrogen sulfide) -> CS(=O)(=O)c1coc(S)n1 + F (hydrogen fluoride); broken C-F in CS(=O)(=O)c1coc(F)n1 131.3, S-H in S (hydrogen sulfide) 90.9; formed C-S in CS(=O)(=O)c1coc(S)n1 94.8, F-H in F (hydrogen fluoride) 136.3; ΔH 222.2 - 231.1 = -8.9 kcal/mol

O=CC#[N+][O-] + Br (hydrogen bromide) -> [O-][N+]#CBr + C=O (formaldehyde); broken C-C in O=CC#[N+][O-] 84.4, Br-H in Br (hydrogen bromide) 87.2; formed C-Br in [O-][N+]#CBr 62.4, C-H in C=O (formaldehyde) 88.1; ΔH 171.6 - 150.5 = 21.1 kcal/mol